## Computed conformers (gas phase, atoms numbered as in the SMILES, hydrogens last, ±0.1 kcal/mol)

### CC(=O)Oc1nc(S)c[nH]1

conformer: shape | energy above the lowest (kcal/mol)
1: C1-C2-O4-C5 179°; C2-O4-C5-N6 179°; N6-C7-S8-H14 61°; hydrogen bond N10-H···O3 2.03 Å | 0.00
2: C1-C2-O4-C5 -180°; C2-O4-C5-N6 180°; N6-C7-S8-H14 2°; hydrogen bond N10-H···O3 2.03 Å | 0.45
3: C1-C2-O4-C5 -179°; C2-O4-C5-N6 -179°; N6-C7-S8-H14 178°; hydrogen bond N10-H···O3 2.03 Å | 1.12

### O/N=C(\O)[C@@H]1CCCCS1

1: H11-O1-N2-C3 177°; N2-C3-O4-H12 -2°; N2-C3-C5-C6 -122°; C3 on C5 equatorial; hydrogen bond O4-H···O1 1.95 Å | 0.00
2: H11-O1-N2-C3 -179°; N2-C3-O4-H12 1°; N2-C3-C5-C6 11°; C3 on C5 equatorial; hydrogen bond O4-H···O1 1.95 Å | 0.31
3: H11-O1-N2-C3 180°; N2-C3-O4-H12 3°; N2-C3-C5-C6 23°; hydrogen bond O4-H···O1 1.95 Å | 3.55
4: H11-O1-N2-C3 179°; N2-C3-O4-H12 -170°; N2-C3-C5-C6 -106°; C3 on C5 equatorial | 4.26
5: H11-O1-N2-C3 178°; N2-C3-O4-H12 -1°; N2-C3-C5-C6 -117°; hydrogen bond O4-H···O1 1.95 Å | 5.18